**Reaction enthalpies from bond strengths, calculated (isolated molecules, 298.15 K, bond dissociation enthalpies in kJ/mol, machine-learned potential, ±2 kJ/mol)**

O=S(=O)(O)OCCCO + ClCl (chlorine) -> OCCCl + O=S(=O)(O)OCCl; broken C-C in O=S(=O)(O)OCCCO 403.9, Cl-Cl in ClCl (chlorine) 242.0; formed C-Cl in OCCCl 360.0, C-Cl in O=S(=O)(O)OCCl 351.4; ΔH 645.9 - 711.4 = -65.5 kJ/mol

CC(C)(C#N)C[N+](=O)[O-] + Cl (hydrogen chloride) -> CC(C)(Cl)C[N+](=O)[O-] + C#N (hydrogen cyanide); broken C-C in CC(C)(C#N)C[N+](=O)[O-] 473.1, Cl-H in Cl (hydrogen chloride) 431.1; formed C-Cl in CC(C)(Cl)C[N+](=O)[O-] 340.9, C-H in C#N (hydrogen cyanide) 528.3; ΔH 904.2 - 869.2 = 35.0 kJ/mol